# Isomers, calculated (gas phase, 298.15 K)

## C7H5NO2S (±0.5 kcal/mol)

isomer,ΔH relative to the lowest isomer listed (kcal/mol)
N#Cc1ccc(CC(=O)O)s1,0.7
CC(=O)Oc1cscc1C#N,9.7
N#CCc1ccc(C(=O)O)s1,0.0
C#CCc1ccc([N+](=O)[O-])s1,113.3
O=[N+]([O-])c1ccc(C=S)cc1,75.6
CC(=O)Oc1ccc(C#N)s1,13.8

## C5H10BFO2 (±0.4 kcal/mol)

isomer,ΔH relative to the lowest isomer listed (kcal/mol)
OB(O)[C@H](F)CC1CC1,24.0
OB(O)[C@H]1CC[C@@H](F)C1,0.0

## C13H21NO3 (±0.7 kcal/mol)

isomer,ΔH relative to the lowest isomer listed (kcal/mol)
C#CNC(=O)[C@H]1CC[C@@](O)(COC)C[C@@H](C)C1,3.3
CO[C@H]1CCCC[C@]23CCC[C@@H]([N+](=O)[O-])[C@H]2[C@H]13,37.0
COc1ccc(C(CN(C)C)(OC)OC)cc1,0.0

## C13H16O2 (±0.2 kcal/mol)

isomer,ΔH relative to the lowest isomer listed (kcal/mol)
COC(=O)C/C=C\CCc1ccccc1,0.9
COC(=O)C/C=C/CCc1ccccc1,0.0